## Computed geometry (gas phase, Å, at the energy minimum)

### NC(=O)[C@H]1O[C@H]1CC(=O)O, C5H7NO4

17
NC(=O)[C@H]1O[C@H]1CC(=O)O
N 1.9174 -1.3661 -0.5474
C 0.7024 -1.8276 -0.9256
O 0.4571 -2.3225 -2.0076
C -0.3779 -1.6727 0.1071
O -0.0327 -1.0024 1.3223
C -0.9546 -0.3649 0.4305
C -0.4964 0.8963 -0.2336
C -0.7333 2.0970 0.6437
O -1.4542 2.1299 1.6041
O -0.0460 3.1680 0.2028
H 2.0632 -1.0969 0.4086
H 2.6992 -1.5342 -1.1535
H -0.9988 -2.5529 0.2150
H -1.9700 -0.3481 0.8060
H 0.5550 0.8464 -0.5068
H -1.0582 1.0522 -1.1578
H -0.2722 3.8986 0.7924

Rotational constants (GHz): 2.756, 0.726, 0.663

### COC(=O)O[C@H](c1cnc(OC)nc1CN)n1cnnn1, C10H13N7O4

34
COC(=O)O[C@H](c1cnc(OC)nc1CN)n1cnnn1
C 4.0589 -0.0848 -3.3117
O 2.7616 0.2901 -2.8247
C 2.4883 -0.1703 -1.6170
O 3.1970 -0.8602 -0.9322
O 1.2615 0.2625 -1.2787
C 0.8412 -0.1302 0.0289
C -0.6501 -0.0092 0.0733
C -1.2962 1.0864 -0.4789
N -2.6211 1.2241 -0.4673
C -3.2935 0.2357 0.1133
O -4.6212 0.3033 0.1652
C -5.2233 1.4705 -0.3974
N -2.7887 -0.8635 0.6774
C -1.4649 -0.9851 0.6567
C -0.9149 -2.2301 1.3039
N 0.0758 -1.8820 2.3242
N 1.4939 0.7088 1.0125
C 2.5506 0.4446 1.7967
N 2.8147 1.4995 2.5260
N 1.8866 2.4327 2.1648
N 1.0929 1.9714 1.2636
H 4.1415 -1.1663 -3.3651
H 4.1296 0.3565 -4.2981
H 4.8307 0.3087 -2.6567
H 1.1737 -1.1414 0.2342
H -0.7317 1.8801 -0.9482
H -6.2890 1.3321 -0.2560
H -4.8802 2.3641 0.1176
H -4.9836 1.5558 -1.4541
H -1.7703 -2.7971 1.6726
H -0.4154 -2.8369 0.5446
H 0.4398 -2.7241 2.7502
H -0.3676 -1.3532 3.0652
H 3.0734 -0.4926 1.7951

Rotational constants (GHz): 0.450, 0.198, 0.178

### CSc1cc(/C=N/c2ncno2)cnn1, C8H7N5OS

22
CSc1cc(/C=N/c2ncno2)cnn1
C -3.2443 2.6738 2.9773
S -2.4560 1.0598 2.9164
C -1.5252 1.2021 1.4434
C -0.7501 0.0967 1.0455
C -0.0250 0.2258 -0.1120
C 0.8051 -0.8746 -0.5961
N 1.4838 -0.7565 -1.6760
C 2.2323 -1.8591 -2.0380
N 2.3644 -3.0203 -1.4648
C 3.2331 -3.6424 -2.3173
N 3.6157 -2.9315 -3.3418
O 2.9412 -1.7234 -3.1583
C -0.1216 1.4522 -0.7991
N -0.8657 2.4570 -0.3811
N -1.5774 2.3339 0.7543
H -3.8690 2.8230 2.1030
H -3.8503 2.6655 3.8797
H -2.4965 3.4582 3.0305
H -0.7342 -0.8116 1.6340
H 0.8232 -1.7922 -0.0059
H 3.5911 -4.6473 -2.1767
H 0.4253 1.6109 -1.7169

Rotational constants (GHz): 2.152, 0.188, 0.173

### NC(=O)[C@H]1CC[C@]2(C(=O)NC3CCCC3)CCO[C@@H]2C1, C15H24N2O3

44
NC(=O)[C@H]1CC[C@]2(C(=O)NC3CCCC3)CCO[C@@H]2C1
N -1.1047 -3.5780 -1.6172
C -0.8003 -2.3433 -1.1581
O -1.1198 -1.9861 -0.0315
C -0.0028 -1.4651 -2.1041
C -0.4594 0.0090 -2.0185
C 0.7096 0.9725 -1.8341
C 1.5838 0.6457 -0.6092
C 0.9160 1.2328 0.6501
O 1.2813 2.3028 1.1225
N -0.1149 0.5374 1.1716
C -0.8459 1.0332 2.3308
C -1.8358 -0.0332 2.7938
C -3.0637 0.1251 1.8717
C -2.9280 1.5253 1.2266
C -1.7611 2.1990 1.9571
C 2.9969 1.2258 -0.7303
C 3.8073 0.2361 0.0771
O 3.2713 -1.0330 -0.2899
C 1.8687 -0.8802 -0.4982
C 1.4928 -1.6225 -1.7659
H -1.5498 -4.2267 -0.9938
H -0.8200 -3.8846 -2.5266
H -0.1509 -1.8378 -3.1193
H -1.0052 0.2735 -2.9241
H -1.1568 0.1201 -1.1898
H 1.3443 0.9447 -2.7227
H 0.3394 1.9957 -1.7501
H -0.4019 -0.3445 0.7659
H -0.1232 1.3122 3.0962
H -2.1065 0.1786 3.8280
H -1.4097 -1.0353 2.7610
H -3.0734 -0.6536 1.1110
H -3.9879 0.0334 2.4399
H -2.6919 1.4282 0.1664
H -3.8458 2.1065 1.2960
H -1.2422 2.9510 1.3676
H -2.1087 2.6715 2.8784
H 3.0401 2.2428 -0.3519
H 3.3207 1.1994 -1.7716
H 3.6797 0.4116 1.1500
H 4.8684 0.2245 -0.1593
H 1.3439 -1.3157 0.3543
H 1.7569 -2.6760 -1.6624
H 2.0891 -1.2229 -2.5875

Rotational constants (GHz): 0.437, 0.329, 0.230

### NC(=O)[C@H]1CC[C@@]2(C(=O)NC3CCCC3)CCO[C@H]2C1, C15H24N2O3

44
NC(=O)[C@H]1CC[C@@]2(C(=O)NC3CCCC3)CCO[C@H]2C1
N 2.2849 -4.9690 1.8324
C 2.6553 -3.6624 1.7884
O 3.7464 -3.2841 2.1713
C 1.6188 -2.7001 1.2422
C 1.1768 -1.7394 2.3453
C 0.1354 -0.7603 1.8246
C 0.5785 0.0049 0.5761
C -0.6485 0.7515 0.0236
O -1.6032 1.0116 0.7453
N -0.5909 1.1357 -1.2698
C -1.6630 1.8715 -1.9243
C -2.9705 1.0683 -2.0569
C -4.0694 2.1244 -1.9778
C -3.5463 3.0707 -0.8969
C -2.0552 3.1980 -1.2208
C 1.6990 1.0370 0.8283
C 2.4876 1.0692 -0.4899
O 1.9452 0.0350 -1.3286
C 1.2482 -0.8830 -0.4828
C 2.2274 -1.8931 0.1000
H 1.3783 -5.2706 1.5353
H 2.9286 -5.6368 2.2157
H 0.7476 -3.2577 0.8816
H 0.7599 -2.2936 3.1880
H 2.0656 -1.2253 2.7160
H -0.7792 -1.3063 1.5819
H -0.1458 -0.0441 2.5950
H 0.2348 0.8829 -1.7910
H -1.2797 2.0977 -2.9188
H -2.9933 0.4772 -2.9718
H -3.0540 0.3940 -1.2054
H -4.1543 2.6548 -2.9299
H -5.0455 1.7016 -1.7454
H -4.0582 4.0318 -0.8847
H -3.6629 2.6025 0.0798
H -1.4500 3.3666 -0.3336
H -1.8863 4.0296 -1.9065
H 1.2901 2.0105 1.0920
H 2.3322 0.7059 1.6499
H 2.3719 2.0082 -1.0277
H 3.5508 0.8884 -0.3300
H 0.5111 -1.3887 -1.1102
H 3.1028 -1.3734 0.4940
H 2.5789 -2.5413 -0.7040

Rotational constants (GHz): 0.843, 0.164, 0.156

### NC(=O)[C@H]1CC[C@@]2(C(=O)NC3CCCC3)CCO[C@@H]2C1, C15H24N2O3

44
NC(=O)[C@H]1CC[C@@]2(C(=O)NC3CCCC3)CCO[C@@H]2C1
N -3.1300 4.1016 0.8619
C -2.6090 3.3433 -0.1412
O -2.2352 3.8407 -1.1880
C -2.5164 1.8566 0.1671
C -2.6635 0.9982 -1.1007
C -1.4262 0.9494 -2.0068
C -0.2069 0.5777 -1.1774
C -0.3304 -0.8802 -0.6982
O -1.0053 -1.6957 -1.3122
N 0.3966 -1.2239 0.3881
C 0.4563 -2.5936 0.8739
C 1.3043 -3.4682 -0.0490
C 2.7498 -3.0497 0.2641
C 2.7232 -2.5003 1.7128
C 1.2579 -2.6186 2.1703
C 1.1788 0.7433 -1.8282
C 2.0810 1.1820 -0.6501
O 1.2229 1.4022 0.4866
C -0.0722 1.6149 -0.0661
C -1.2013 1.5669 0.9311
H -3.1474 5.0981 0.7466
H -3.4187 3.7019 1.7328
H -3.3456 1.6136 0.8362
H -2.8949 -0.0221 -0.7899
H -3.5181 1.3620 -1.6716
H -1.2606 1.9258 -2.4601
H -1.5890 0.2147 -2.7928
H 0.9007 -0.4896 0.8633
H -0.5585 -2.9744 0.9807
H 1.0258 -3.3447 -1.0926
H 1.1407 -4.5132 0.2212
H 3.0754 -2.2733 -0.4279
H 3.4421 -3.8821 0.1548
H 3.0465 -1.4590 1.7324
H 3.3921 -3.0479 2.3739
H 1.0900 -3.5784 2.6590
H 0.9594 -1.8353 2.8673
H 1.5326 -0.1703 -2.3024
H 1.1285 1.5254 -2.5853
H 2.6127 2.1064 -0.8783
H 2.8053 0.4207 -0.3646
H -0.0841 2.5979 -0.5553
H -1.2601 0.5786 1.3888
H -1.0492 2.2984 1.7262

Rotational constants (GHz): 0.727, 0.205, 0.203